# Geometry, calculated (isolated molecules, Å, at the energy minimum)

38
C12H24NP
H -0.27 3.55 -2.49
H -0.30 -1.45 -0.81
H 0.53 2.44 2.01
C -0.03 0.46 -2.79
C 0.06 -0.90 0.07
C 0.53 1.06 -1.51
H 0.64 3.50 -0.21
H -0.80 -0.42 0.53
H -2.31 -3.09 3.06
H 0.74 0.03 -3.43
H -0.74 -0.33 -2.56
H -1.97 3.12 -2.34
C 1.44 1.11 0.76
C 0.66 -1.92 1.04
H -2.21 -1.65 2.05
C 0.52 -4.17 2.68
N 0.29 1.91 1.18
C -0.76 1.65 -3.46
C 1.05 0.17 -0.38
H -0.17 2.06 -4.28
H -1.06 -1.87 3.38
H 2.28 1.74 0.41
C -0.60 1.98 -1.06
H -0.98 3.43 0.51
H -0.08 -4.95 3.16
H -1.71 1.34 -3.88
H -1.44 1.36 -0.74
P -0.51 -3.28 1.44
C -1.62 -2.38 2.60
H 1.55 -2.38 0.59
C -0.96 2.71 -2.35
C -0.16 2.82 0.13
H 1.35 -4.66 2.17
H 0.91 -3.50 3.44
H 1.37 1.72 -1.80
H 0.98 -1.44 1.97
H 1.80 0.55 1.63
H 1.97 -0.33 -0.72

Structure: CP(C)CC[C@@H]1CNC[C@H]2CCC[C@@H]21

38
C12H24NP
H -1.30 -1.92 -1.21
C -2.62 0.35 0.93
H 4.33 2.27 -0.41
H -0.65 -3.78 0.84
H -2.69 -2.56 0.63
H -3.65 0.68 1.07
H -0.31 2.65 -0.77
C -1.32 -1.24 -0.35
H -1.99 1.21 1.15
H 0.78 -0.97 -2.17
N 0.56 -2.33 1.67
C -1.80 -1.97 0.91
H -3.09 -1.15 2.47
C 0.65 -0.13 -1.48
H 2.78 -0.05 -1.08
C 0.09 -0.67 -0.16
H -3.29 -0.60 -0.91
H -1.44 -0.55 2.52
H 1.17 -2.53 -0.30
C 3.46 2.88 -0.64
H 0.53 -1.62 2.40
H 2.24 1.05 -2.34
H 0.04 0.16 0.56
C -0.76 -2.92 1.50
H 0.88 3.22 -1.96
C 1.03 -1.72 0.43
H -0.09 0.52 -1.95
H 3.45 3.09 -1.71
H 3.55 3.81 -0.09
C -2.25 -0.84 1.85
H -2.09 0.65 -1.19
H -1.10 -3.29 2.47
C -2.38 -0.15 -0.51
C 1.97 0.63 -1.37
C 0.68 3.08 -0.90
H 2.01 -1.28 0.63
H 0.69 4.05 -0.41
P 1.94 1.99 -0.12

Structure: CP(C)CC[C@@H]1CNC[C@H]2CCC[C@H]21

33
C10H21OP
H 1.44 2.95 0.79
C -0.67 3.47 -0.83
H 1.41 -2.65 -0.88
C 0.19 -3.54 1.78
C -2.06 -1.89 1.98
H 0.22 -3.72 2.85
H -0.12 2.36 -2.65
H 2.42 -0.52 -1.58
H -1.17 -1.02 -0.64
H 2.23 1.87 -1.22
H -0.99 3.02 1.30
H -0.52 -4.24 1.32
C 1.15 1.82 -1.01
H 1.01 1.27 1.10
H -0.36 4.47 -0.53
H -1.67 3.55 -1.27
H 1.79 -0.40 0.07
H 1.01 3.63 -2.22
H 0.52 -1.94 -2.23
O 0.67 0.54 -1.39
H -2.12 -2.04 3.06
C -0.55 -1.87 -0.36
C -0.64 2.54 0.39
H -2.56 -0.95 1.74
C 0.75 -1.82 -1.16
C 0.82 2.12 0.45
P -0.30 -1.79 1.47
H -1.11 -2.78 -0.60
C 0.35 2.86 -1.81
H -1.26 1.66 0.21
H -2.58 -2.71 1.48
C 1.51 -0.52 -0.98
H 1.18 -3.72 1.38

Structure: CP(C)CCCOC1CCCC1

22
C6H11N2OPS
N -3.11 3.05 -1.34
H 2.65 -0.29 2.25
H -0.05 -2.09 2.21
S -2.84 1.94 -2.54
C 0.45 -0.04 -1.56
H -0.38 -1.88 -0.87
C 1.89 -0.06 1.51
H 1.09 -0.52 -2.30
P 1.60 -1.55 0.47
C 0.77 -2.62 1.71
H 0.97 0.26 2.01
H 2.26 0.76 0.89
N -1.17 1.97 -0.64
H -0.61 -0.52 0.25
O -0.71 0.38 -2.30
C -2.15 2.91 -0.46
H 0.37 -3.50 1.22
C -1.43 1.35 -1.76
H -2.12 3.54 0.41
C 0.09 -0.99 -0.44
H 0.95 0.85 -1.18
H 1.49 -2.94 2.46

Structure: CP(C)CCOc1ncns1